Distorted molecules: computed positions (Å), relaxed positions (Å), forces (meV/Å, ±9) and work on the way back, half of force times distance (meV); atoms in the order of the SMILES, hydrogens last

C=C[C@H](CN)C[C@@H](C=C)[S@@](C)=O:

29
positions, relaxed positions, forces, work
C -1.729 -2.289 0.626 -1.729 -2.289 0.626 -3 -23 -7 0
C -0.809 -1.498 1.178 -0.809 -1.498 1.178 12 3 22 0
C 0.569 -1.280 0.629 0.569 -1.280 0.629 -102 5 -50 0
C 1.632 -1.859 1.569 1.632 -1.859 1.569 39 5 18 0
N 1.543 -1.271 2.907 1.543 -1.271 2.907 -63 -6 -8 0
C 0.840 0.207 0.386 0.840 0.207 0.386 122 336 57 0
C -0.156 0.896 -0.547 -0.156 0.896 -0.547 -2354 -2970 936 0
C -0.172 2.277 -0.541 0.123 2.357 -0.655 13107 -2613 -4998 2114
C -0.746 3.308 -0.312 -0.746 3.308 -0.312 -6937 6628 2724 0
S -0.007 0.089 -2.190 -0.007 0.089 -2.190 295 418 -94 0
C -1.240 1.066 -3.052 -1.240 1.066 -3.052 -31 18 9 0
O 1.320 0.480 -2.732 1.320 0.480 -2.732 -174 -157 -18 0
H -2.705 -2.414 1.072 -2.705 -2.414 1.072 -4 -3 -3 0
H -1.525 -2.831 -0.289 -1.525 -2.831 -0.289 3 6 8 0
H -1.052 -0.956 2.088 -1.052 -0.956 2.088 -1 -4 -8 0
H 0.649 -1.825 -0.315 0.649 -1.825 -0.315 5 -10 -3 0
H 2.615 -1.619 1.163 2.615 -1.619 1.163 6 1 -3 0
H 1.537 -2.950 1.575 1.537 -2.950 1.575 -15 18 -20 0
H 2.395 -1.441 3.420 2.395 -1.441 3.420 27 -5 12 0
H 0.799 -1.710 3.434 0.799 -1.710 3.434 23 15 -14 0
H 0.829 0.727 1.344 0.829 0.727 1.344 19 -7 -2 0
H 1.843 0.327 -0.034 1.843 0.327 -0.034 -29 58 -17 0
H -1.184 0.712 -0.224 -1.184 0.712 -0.224 -361 -1296 68 0
H 1.103 2.621 -1.033 1.103 2.621 -1.033 -3010 -954 1169 0
H -0.488 4.354 -0.390 -0.488 4.354 -0.390 322 -343 -176 0
H -1.731 3.063 0.066 -1.731 3.063 0.066 -925 902 400 0
H -1.252 0.706 -4.078 -1.252 0.706 -4.078 2 0 0 0
H -2.211 0.905 -2.587 -2.211 0.905 -2.587 7 -2 -2 0
H -0.961 2.117 -3.019 -0.961 2.117 -3.019 24 -20 -3 0

Sum of the work: 2114 meV. Energy above the relaxed shape: 2548 meV

N#C[C@](N)(CO)CF:

15
positions, relaxed positions, forces, work
N -1.129 1.444 -2.227 -1.144 1.453 -2.242 -450 425 -857 12
C -0.693 0.908 -1.311 -0.693 0.925 -1.317 286 60 550 -1
C -0.061 0.239 -0.182 -0.070 0.226 -0.173 185 -784 909 8
N 1.212 0.841 0.243 1.190 0.829 0.242 -1500 -624 1068 20
C 0.253 -1.213 -0.615 0.220 -1.225 -0.592 -1811 -494 691 41
O 0.843 -1.901 0.441 0.854 -1.921 0.448 300 -306 106 5
C -1.021 0.218 1.042 -1.023 0.233 1.013 305 520 -1010 18
F -1.182 1.529 1.474 -1.177 1.532 1.466 163 -131 153 0
H 1.008 1.692 0.749 1.012 1.694 0.737 185 151 -70 1
H 1.756 1.034 -0.547 1.760 1.051 -0.564 964 543 -1188 17
H 0.824 -1.225 -1.515 0.831 -1.203 -1.500 746 183 -687 -1
H -0.684 -1.773 -0.845 -0.710 -1.743 -0.822 485 602 116 4
H 1.558 -1.343 0.753 1.555 -1.342 0.767 214 115 142 1
H -0.600 -0.383 1.842 -0.604 -0.364 1.817 -44 33 -31 1
H -2.002 -0.116 0.718 -2.001 -0.146 0.721 -28 -294 109 5

Sum of the work: 130 meV. Energy above the relaxed shape: 130 meV

C[S@](=O)C(=O)C(=O)C(N)=O:

15
positions, relaxed positions, forces, work
C -2.080 0.492 1.292 -2.073 0.495 1.257 -496 2866 -1141 23
S -0.979 1.695 0.403 -1.024 1.661 0.375 -447 -1717 -3424 87
O -0.991 1.297 -1.125 -1.043 1.337 -1.073 75 954 2790 90
C 0.606 0.865 0.963 0.545 0.886 0.965 -2027 -41 -2483 59
O 0.899 0.873 2.082 0.930 0.888 2.095 1377 -168 2961 39
C 1.332 0.251 -0.213 1.359 0.328 -0.222 5471 4262 -1993 247
O 2.402 0.971 -0.616 2.298 0.918 -0.683 -5395 -4066 1736 330
C 0.857 -1.082 -0.781 0.883 -1.039 -0.693 606 2385 2277 159
N 1.557 -1.453 -1.804 1.503 -1.483 -1.791 -3981 -7531 -1508 211
O 0.023 -1.642 -0.114 0.020 -1.610 -0.051 -876 -935 -82 -16
H -1.784 0.716 2.270 -1.854 0.596 2.320 -77 -121 1776 54
H -3.120 0.760 1.055 -3.099 0.785 1.050 491 216 264 7
H -1.902 -0.467 0.980 -1.857 -0.507 0.896 809 -2285 -699 93
H 1.201 -2.463 -2.244 1.226 -2.356 -2.202 1676 3824 1330 253
H 2.209 -0.916 -2.202 2.186 -0.899 -2.241 2796 2358 -1803 23

Sum of the work: 1660 meV. Energy above the relaxed shape: 1819 meV